A relaxed molecule: calculated positions (Å); atoms in no particular order

atom,x (Å),y (Å),z (Å)
N1,0.291,-1.531,-0.036
O2,-0.930,-1.533,2.286
C3,-0.044,0.782,-0.213
H4,-1.099,0.932,-0.449
N5,0.644,-1.256,-1.187
H6,0.369,0.472,-2.360
H7,0.375,1.691,0.201
N8,-0.840,-0.461,1.742
O9,-1.447,0.564,1.999
H10,1.806,0.463,-1.323
C11,0.748,0.210,-1.378
N12,0.125,-0.332,0.719

Bonds of each atom but hydrogen, with their lengths:
N1: N5 1.235, N12 1.427
O2: N8 1.205
C3: H4 1.091, H7 1.083, C11 1.520, N12 1.462
N5: N1 1.235, C11 1.482
N8: O2 1.205, O9 1.219, N12 1.412
O9: N8 1.219
C11: C3 1.520, N5 1.482, H6 1.085, H10 1.089
N12: N1 1.427, C3 1.462, N8 1.412

Double bonds: N1=N5, N8=O9

SMILES: O=[N+]([O-])N1CCN=N1

Atoms in the order of the SMILES: O9, N8, O2, N12, C3, C11, N5, N1